Computed vibrations (isolated molecules, harmonic):

**C1CC[C@H]2CCS[C@H]3NCSC[C@@]23CC1, C12H21NS2**

Frequencies (harmonic, cm-1): 40, 99, 118, 141, 180, 183, 241, 257, 278, 291, 314, 340, 361, 380, 408, 433, 445, 481, 492, 544, 555, 595, 658, 711, 718, 742, 764, 779, 790, 818, 855, 861, 894, 903, 916, 954, 955, 979, 998, 1025, 1037, 1071, 1074, 1094, 1101, 1106, 1144, 1153, 1158, 1173, 1201, 1221, 1233, 1243, 1251, 1268, 1290, 1295, 1305, 1311, 1322, 1326, 1335, 1365, 1369, 1376, 1386, 1388, 1396, 1399, 1407, 1462, 1470, 1475, 1480, 1486, 1493, 1496, 1502, 1518, 1527, 3005, 3016, 3024, 3026, 3028, 3032, 3040, 3044, 3054, 3057, 3059, 3068, 3074, 3077, 3082, 3089, 3099, 3101, 3112, 3136, 3561
Zero-point energy: 843.3 kJ/mol
Entropy at 298.15 K (vibrations below 60 cm^-1 counted as 60): 479.3 J/(mol K)
Rotational constants (GHz): 0.653, 0.465, 0.354

**C1CC[C@H]2CCS[C@@H]3NCSC[C@]23CC1, C12H21NS2**

Frequencies (harmonic, cm-1): 82, 97, 107, 146, 180, 202, 231, 249, 275, 290, 318, 328, 347, 374, 399, 420, 441, 464, 501, 533, 544, 634, 676, 706, 716, 741, 759, 784, 805, 832, 864, 875, 892, 899, 919, 947, 971, 980, 993, 998, 1039, 1060, 1073, 1097, 1103, 1116, 1126, 1152, 1167, 1184, 1197, 1222, 1236, 1246, 1252, 1260, 1283, 1293, 1304, 1312, 1318, 1330, 1339, 1370, 1374, 1379, 1382, 1392, 1395, 1402, 1404, 1460, 1478, 1482, 1488, 1489, 1491, 1494, 1498, 1511, 1516, 2994, 3009, 3015, 3024, 3025, 3030, 3032, 3050, 3052, 3056, 3059, 3065, 3075, 3084, 3086, 3098, 3108, 3113, 3124, 3125, 3518
Zero-point energy: 843.2 kJ/mol
Entropy at 298.15 K (vibrations below 60 cm^-1 counted as 60): 478.0 J/(mol K)
Rotational constants (GHz): 0.662, 0.468, 0.353